## Computed electron affinities of radicals (gas phase, 298.15 K, from a machine-learned potential, ±0.02 eV)

radical	anion	electron affinity (eV)
[NH]c1cc(O)ccn1	[NH-]c1cc(O)ccn1	2.087
Nc1cc([O])ccn1	Nc1cc([O-])ccn1	2.882